Dissociation curves (calculated, gas phase, molecules kept rigid in the shapes that they have in contact, zero with the same shapes far apart, from a machine-learned potential, ±0.1 kcal/mol)

**C[C@@H](N)F and c1cnc[nH]1, H···N**

| distance (Å) | interaction energy (kcal/mol) |
| --- | --- |
| 1.76 | -3.6 |
| 1.96 | -7.1 |
| 2.16 | -7.9 |
| 2.36 | -7.5 |
| 2.56 | -6.6 |
| 2.86 | -5.1 |
| 3.16 | -3.9 |
| 3.66 | -2.4 |
| 4.16 | -1.6 |
| 5.16 | -0.7 |
| 6.16 | -0.4 |
| 8.16 | -0.1 |

**C#C[C@@H](C)C=O and CC(N)=O, C···O**

| distance (Å) | interaction energy (kcal/mol) |
| --- | --- |
| 2.39 | -5.1 |
| 2.59 | -8.1 |
| 2.79 | -8.7 |
| 2.99 | -8.3 |
| 3.19 | -7.5 |
| 3.49 | -6.0 |
| 3.79 | -4.6 |
| 4.29 | -3.0 |
| 4.79 | -2.0 |
| 5.79 | -1.0 |
| 6.79 | -0.5 |
| 8.79 | -0.2 |

**FC(F)CCBr and Br, Br···Br**

| distance (Å) | interaction energy (kcal/mol) |
| --- | --- |
| 3.52 | -1.6 |
| 3.72 | -3.2 |
| 3.92 | -3.5 |
| 4.12 | -3.3 |
| 4.32 | -2.9 |
| 4.62 | -2.1 |
| 4.92 | -1.5 |
| 5.42 | -0.8 |
| 5.92 | -0.4 |
| 6.92 | -0.1 |
| 7.92 | 0.0 |
| 9.92 | 0.0 |

**S=C=NCBr and CNC(C)=O, S···C**

| distance (Å) | interaction energy (kcal/mol) |
| --- | --- |
| 3.17 | -7.2 |
| 3.37 | -9.0 |
| 3.57 | -9.5 |
| 3.77 | -9.2 |
| 3.97 | -8.5 |
| 4.27 | -7.3 |
| 4.57 | -6.0 |
| 5.07 | -4.2 |
| 5.57 | -2.9 |
| 6.57 | -1.4 |
| 7.57 | -0.7 |
| 9.57 | -0.3 |

**C1=CC1C1CC1 and C1CCOC1, C···C**

| distance (Å) | interaction energy (kcal/mol) |
| --- | --- |
| 2.95 | -1.8 |
| 3.15 | -3.4 |
| 3.35 | -3.7 |
| 3.55 | -3.5 |
| 3.75 | -3.1 |
| 4.05 | -2.4 |
| 4.35 | -1.8 |
| 4.85 | -1.1 |
| 5.35 | -0.7 |
| 6.35 | -0.3 |
| 7.35 | -0.1 |
| 9.35 | 0.0 |

**O=C[C@@H]([SiH3])CBr and O=c1cccc[nH]1, O···H**

| distance (Å) | interaction energy (kcal/mol) |
| --- | --- |
| 1.50 | -4.6 |
| 1.70 | -9.5 |
| 1.90 | -10.5 |
| 2.10 | -9.9 |
| 2.30 | -8.7 |
| 2.60 | -6.8 |
| 2.90 | -5.1 |
| 3.40 | -3.1 |
| 3.90 | -2.0 |
| 4.90 | -0.9 |
| 5.90 | -0.4 |
| 7.90 | -0.1 |